**Bond dissociation enthalpy by substituent, calculated (isolated molecules, 298.15 K, machine-learned potential, ±0.02 eV)**

substituent: molecule; product; bond dissociation enthalpy (eV)
- ethyl: CCCOC(=O)c1cccc(Br)c1; CCCOC(=O)c1[c]ccc(Br)c1 + [H]; 4.963
- phenyl: O=C(OCc1ccccc1)c1cccc(Br)c1; O=C(OCc1ccccc1)c1[c]ccc(Br)c1 + [H]; 4.964
- methyl: CCOC(=O)c1cccc(Br)c1; CCOC(=O)c1[c]ccc(Br)c1 + [H]; 4.964
- bromo: O=C(OCBr)c1cccc(Br)c1; O=C(OCBr)c1[c]ccc(Br)c1 + [H]; 4.965
- mercapto: O=C(OCS)c1cccc(Br)c1; O=C(OCS)c1[c]ccc(Br)c1 + [H]; 4.966
- fluoro: O=C(OCF)c1cccc(Br)c1; O=C(OCF)c1[c]ccc(Br)c1 + [H]; 4.968
- hydroxy: O=C(OCO)c1cccc(Br)c1; O=C(OCO)c1[c]ccc(Br)c1 + [H]; 4.970
- ethynyl: C#CCOC(=O)c1cccc(Br)c1; C#CCOC(=O)c1[c]ccc(Br)c1 + [H]; 4.973
- trifluoromethyl: O=C(OCC(F)(F)F)c1cccc(Br)c1; O=C(OCC(F)(F)F)c1[c]ccc(Br)c1 + [H]; 4.974
- acetoxy: CC(=O)OCOC(=O)c1cccc(Br)c1; CC(=O)OCOC(=O)c1[c]ccc(Br)c1 + [H]; 4.975
- methoxycarbonyl: COC(=O)COC(=O)c1cccc(Br)c1; COC(=O)COC(=O)c1[c]ccc(Br)c1 + [H]; 4.992
- methylthio: CSCOC(=O)c1cccc(Br)c1; CSCOC(=O)c1[c]ccc(Br)c1 + [H]; 4.994